Reaction enthalpies from bond strengths (computed, gas phase, 298.15 K, bond dissociation enthalpies in kcal/mol, from a machine-learned potential, ±0.5 kcal/mol)

CC(=O)CCOCC(F)(F)F + Cl (hydrogen chloride) -> CC(=O)CCOC(Cl)C(F)(F)F + [H][H] (hydrogen); broken C-H in CC(=O)CCOCC(F)(F)F 96.6, Cl-H in Cl (hydrogen chloride) 103.0; formed C-Cl in CC(=O)CCOC(Cl)C(F)(F)F 80.8, H-H in [H][H] (hydrogen) 104.1; ΔH 199.6 - 184.9 = 14.7 kcal/mol

CC(=O)CCOCCC(=O)O + Br (hydrogen bromide) -> CC(=O)Br + CCOCCC(=O)O; broken C-C in CC(=O)CCOCCC(=O)O 85.2, Br-H in Br (hydrogen bromide) 87.2; formed C-Br in CC(=O)Br 69.3, C-H in CCOCCC(=O)O 102.7; ΔH 172.4 - 172.0 = 0.4 kcal/mol